**Conformers of COC[C@@](N)(O)CCl (calculated, gas phase, atoms numbered as in the SMILES, hydrogens last, ±0.1 kcal/mol)**

conformer: shape | ΔE (kcal/mol)
1: C1-O2-C3-C4 -179°; O2-C3-C4-N5 -172°; C3-C4-N5-H14 -174°; C3-C4-O6-H16 39°; C3-C4-C7-Cl8 60°; hydrogen bond O6-H···O2 2.12 Å | 0.00
2: C1-O2-C3-C4 -176°; O2-C3-C4-N5 -65°; C3-C4-N5-H14 166°; C3-C4-O6-H16 -43°; C3-C4-C7-Cl8 -60°; hydrogen bond O6-H···O2 2.23 Å | 0.21
3: C1-O2-C3-C4 180°; O2-C3-C4-N5 -67°; C3-C4-N5-H14 176°; C3-C4-O6-H16 -49°; C3-C4-C7-Cl8 176°; hydrogen bond O6-H···O2 2.22 Å | 0.38
4: C1-O2-C3-C4 94°; O2-C3-C4-N5 175°; C3-C4-N5-H14 -170°; C3-C4-O6-H16 170°; C3-C4-C7-Cl8 -176° | 0.44
5: C1-O2-C3-C4 175°; O2-C3-C4-N5 172°; C3-C4-N5-H14 -172°; C3-C4-O6-H16 169°; C3-C4-C7-Cl8 -178° | 0.83